# Enthalpies of isomers (computed, isolated molecules, 298.15 K)

## C10H14F3NO5S (±0.3 kcal/mol)

isomer                                              ΔH relative to the lowest isomer listed (kcal/mol)
C[C@@H]1CS[C@@](OC(F)(F)F)(C(=O)O)C[C@@H]1C(=O)OCN  2.4
C[C@@H]1CS[C@](OC(F)(F)F)(C(=O)O)C[C@H]1C(=O)OCN    2.0
C[C@@H]1CS[C@](OC(F)(F)F)(C(=O)O)C[C@@H]1C(=O)OCN   0.3
C[C@@H]1CS[C@@](OC(F)(F)F)(C(=O)O)C[C@H]1C(=O)OCN   0.0

## C9H16O (±0.2 kcal/mol)

isomer                   ΔH relative to the lowest isomer listed (kcal/mol)
CC[C@@H]1CCC=C[C@@H]1CO  0.7
CC[C@@H]1CCC=C[C@H]1CO   0.0

## C4H4BrNOS (±0.4 kcal/mol)

isomer         ΔH relative to the lowest isomer listed (kcal/mol)
CSc1cc(Br)no1  31.0
CSc1cc(Br)on1  30.5
COc1csc(Br)n1  7.0
COc1nc(Br)cs1  3.7
OCc1csc(Br)n1  0.0

## C5H13N3 (±0.18 kcal/mol)

isomer       ΔH relative to the lowest isomer listed (kcal/mol)
NCC/C=N\CCN  3.7
NCC/C=N/CCN  0.0

## C11H20 (±0.2 kcal/mol)

isomer                       ΔH relative to the lowest isomer listed (kcal/mol)
CC(C)[C@@H]1CCC[C@@H]1C1CC1  0.5
CC(C)[C@@H]1CCC[C@H]1C1CC1   0.0

## C8H16N4O (±0.6 kcal/mol)

isomer                          ΔH relative to the lowest isomer listed (kcal/mol)
CCc1nc(NO)n(C(C)(C)C)n1         4.6
C[C@@H](Oc1nnnn1C)C(C)(C)C      0.3
CO[C@@H](C)C[C@H](C)n1nnc(C)n1  0.0

## C7H14N2 (±0.19 kcal/mol)

isomer                  ΔH relative to the lowest isomer listed (kcal/mol)
NC[C@@H]1C=CCC[C@@H]1N  0.3
NC[C@@H]1C=CCC[C@H]1N   0.0

## C10H13NOSi (±0.2 kcal/mol)

isomer                               ΔH relative to the lowest isomer listed (kcal/mol)
O=C1[C@@H]([SiH3])CC[C@@H]1c1ccncc1  0.4
O=C1[C@H]([SiH3])CC[C@@H]1c1ccncc1   0.0